## Bonds broken and formed (computed, isolated molecules, 298.15 K, bond dissociation enthalpies in kJ/mol, ±2 kJ/mol)

O=C(O)N(CO)c1ccc(F)cc1 + N -> NN(CO)C(=O)O + Fc1ccccc1
Broken: N-C in O=C(O)N(CO)c1ccc(F)cc1 445.6, N-H in N 448.6
Formed: N-N in NN(CO)C(=O)O 311.5, C-H in Fc1ccccc1 475.6
ΔH = 894.2 - 787.1 = 107.1 kJ/mol

C#CCOC(=O)CCl + OO -> O=C(O)CCl + C#CCOO
Broken: C-O in C#CCOC(=O)CCl 410.6, O-O in OO 209.5
Formed: C-O in O=C(O)CCl 449.1, O-O in C#CCOO 189.9
ΔH = 620.1 - 639.0 = -18.9 kJ/mol

CC(C)(C)c1cccc(C(=O)CC(F)(F)F)c1 + O -> O=C(O)CC(F)(F)F + CC(C)(C)c1ccccc1
Broken: C-C in CC(C)(C)c1cccc(C(=O)CC(F)(F)F)c1 412.6, O-H in O 496.4
Formed: C-O in O=C(O)CC(F)(F)F 456.4, C-H in CC(C)(C)c1ccccc1 469.8
ΔH = 909.0 - 926.2 = -17.2 kJ/mol